**Reaction energies (computed, gas phase, 298.15 K, from a machine-learned potential, ±0.6 kcal/mol)**

reaction	type	reaction enthalpy (kcal/mol)	Gibbs energy of reaction (kcal/mol)
C=CC=CC=CCC(=O)O + 1,3-butadiene (C=CC=C) -> O=C(O)CC=CC=CC1CC=CCC1	Diels-Alder reaction with 1,3-butadiene	-35.1	-20.4
C=CC=CC=CCC(=O)O + hydrogen chloride (Cl) -> C=CCC(Cl)C=CCC(=O)O	addition of hydrogen chloride to the C=C bond	-5.7	4.7
C=CC=CC=CCCl + methane (C) -> 1,3-butadiene (C=CC=C) + CC=CCCl	exchange of groups with methane	9.3	7.6
C=CC=CC=CCCl + hydrogen bromide (Br) -> C=CC=CCC(Br)CCl	addition of hydrogen bromide to the C=C bond	-11.4	0.1
C=CC=CC=CCN + hydrogen chloride (Cl) -> C=CCC(Cl)C=CCN	addition of hydrogen chloride to the C=C bond	-6.0	4.4
C=CC=CC=CCN + hydrogen bromide (Br) -> C=CCC(Br)C=CCN	addition of hydrogen bromide to the C=C bond	-8.4	2.0
C=CC=CC=CN(C)C + bromine (BrBr) -> CN(C)C=CC=CC(Br)CBr	addition of bromine to the C=C bond	-25.6	-14.3
C=CC=CC=CN(C)C + hydrogen ([H][H]) -> C=CCCC=CN(C)C	hydrogenation of the C=C bond	-17.9	-9.5
C=CC=CC=CP(C)C + ethylene (C=C) -> CP(C)C=CC1C=CCCC1	Diels-Alder reaction with ethylene	-34.3	-20.1
C=CC=CC=CP(C)C + bromine (BrBr) -> C=CC(Br)C(Br)C=CP(C)C	addition of bromine to the C=C bond	-19.4	-7.9
C=CC=CC=CS(C)=O + hydrogen chloride (Cl) -> C=CCC(Cl)C=CS(C)=O	addition of hydrogen chloride to the C=C bond	-5.2	5.3
C=CC=CC=CS(C)=O + bromine (BrBr) -> CS(=O)C=CC=CC(Br)CBr	addition of bromine to the C=C bond	-23.2	-11.4
C=CC=CC=C[N+](=O)[O-] + 1,3-butadiene (C=CC=C) -> O=[N+]([O-])C=CC=CC1CC=CCC1	Diels-Alder reaction with 1,3-butadiene	-35.6	-21.0
C=CC=CC=C[N+](=O)[O-] + hydrogen chloride (Cl) -> O=[N+]([O-])C=CC=CCCCl	addition of hydrogen chloride to the C=C bond	-9.7	0.8
C=CC=CC=C[SiH3] + water (O) -> OCCC=CC=C[SiH3]	addition of water to the C=C bond	-4.8	6.2
C=CC=CC=C[SiH3] + 1,3-butadiene (C=CC=C) -> C=CC1CC=CCC1C=C[SiH3]	Diels-Alder reaction with 1,3-butadiene	-30.6	-16.2